Calculated effects of one substituent (isolated molecules, 298.15 K, ±0.02 eV)

Bond dissociation enthalpy:

substituent	molecule	product	bond dissociation enthalpy (eV)
dihydroxyboryl	O=C(NB(O)O)NC(F)(F)F	O=[C]NC(F)(F)F + [NH]B(O)O	4.925
acetamido	CC(=O)NNC(=O)NC(F)(F)F	CC(=O)N[NH] + O=[C]NC(F)(F)F	3.286
H	NC(=O)NC(F)(F)F	[NH2] + O=[C]NC(F)(F)F	4.347
methoxy	CONC(=O)NC(F)(F)F	CO[NH] + O=[C]NC(F)(F)F	3.348
chloro	O=C(NCl)NC(F)(F)F	O=[C]NC(F)(F)F + [NH]Cl	3.519

substituent	molecule	product	bond dissociation enthalpy (eV)
ethynyl	C#CCC(C)C(=O)N=[N+]=[N-]	C#CCC([CH2])C(=O)N=[N+]=[N-] + [H]	4.453
phenyl	CC(Cc1ccccc1)C(=O)N=[N+]=[N-]	[CH2]C(Cc1ccccc1)C(=O)N=[N+]=[N-] + [H]	4.432
H	CC(C)C(=O)N=[N+]=[N-]	[CH2]C(C)C(=O)N=[N+]=[N-] + [H]	4.426
tert-butyl	CC(CC(C)(C)C)C(=O)N=[N+]=[N-]	[CH2]C(CC(C)(C)C)C(=O)N=[N+]=[N-] + [H]	4.432
bromo	CC(CBr)C(=O)N=[N+]=[N-]	[CH2]C(CBr)C(=O)N=[N+]=[N-] + [H]	4.439

Imine formation with methylamine with CN:

substituent	molecule	product	reaction enthalpy (eV)
cyclopropyl	O=CCC(CC1CC1)C1CC1	CN=CCC(CC1CC1)C1CC1 + O	-0.179
difluoromethyl	O=CCC(CC1CC1)C(F)F	CN=CCC(CC1CC1)C(F)F + O	-0.178
H	O=CCCCC1CC1	CN=CCCCC1CC1 + O	-0.182
methyl	CC(CC=O)CC1CC1	CN=CCC(C)CC1CC1 + O	-0.190
amino	NC(CC=O)CC1CC1	CN=CCC(N)CC1CC1 + O	-0.143